**Proton affinities (computed, isolated molecules, 298.15 K, from a machine-learned potential, ±2 kJ/mol)**

**CC(=O)Nc1nc(C(C)C)co1**

ion formed: atom; proton affinity (kJ/mol)
CC(=O)Nc1[nH+]c(C(C)C)co1: N; 949
CC(=[OH+])Nc1nc(C(C)C)co1: O; 913

**COC1CC1(C[Si](C)(C)C)NCc1ccc(N)cn1**

COC1CC1(C[Si](C)(C)C)NCc1ccc(N)c[nH+]1: N; 1025
COC1CC1(C[Si](C)(C)C)[NH2+]Cc1ccc(N)cn1: N; 1019
COC1CC1(C[Si](C)(C)C)NCc1ccc([NH3+])cn1: N; 866

**COC(=O)COC(=O)c1cccc(NC(C)=O)c1**

COC(=O)COC(=O)c1cccc(NC(C)=[OH+])c1: O; 886
COC(=O)COC(=[OH+])c1cccc(NC(C)=O)c1: O; 873
COC(=O)C[OH+]C(=O)c1cccc(NC(C)=O)c1: O; 814

**CSC1C=CCCC1CO**

C[SH+]C1C=CCCC1CO: S; 886

**CC(=O)N=CS**

CC(=O)[NH+]=CS: N; 896
CC(=[OH+])N=CS: O; 851

**CC(C)(C)CN**

CC(C)(C)C[NH3+]: N; 927

**CCC1OCCc2cnc(C(=O)OC)c(C(N)=O)c21**

CCC1OCCc2c[nH+]c(C(=O)OC)c(C(N)=O)c21: N; 953
CCC1OCCc2cnc(C(=O)OC)c(C(N)=[OH+])c21: O; 916
CCC1OCCc2cnc(C(=[OH+])OC)c(C(N)=O)c21: O; 913
CCC1[OH+]CCc2cnc(C(=O)OC)c(C(N)=O)c21: O; 833

**O=CN1CCNCC1**

O=CN1CC[NH2+]CC1: N; 908
[OH+]=CN1CCNCC1: O; 900

**CS(=O)(=O)c1cc2cccc(CO)c2[nH]1**

CS(=O)(=[OH+])c1cc2cccc(CO)c2[nH]1: O; 835
CS(=O)(=O)c1cc2cccc(C[OH2+])c2[nH]1: O; 781

**CC(=O)c1cc(NCc2ccccc2)cc2ncsc12**

CC(=O)c1cc(NCc2ccccc2)cc2[nH+]csc12: N; 958
CC(=O)c1cc([NH2+]Cc2ccccc2)cc2ncsc12: N; 913
CC(=[OH+])c1cc(NCc2ccccc2)cc2ncsc12: O; 875

**CS(=O)(=O)C(N)C(=O)OCF**

CS(=O)(=O)C([NH3+])C(=O)OCF: N; 863
CS(=O)(=[OH+])C(N)C(=O)OCF: O; 821
CS(=O)(=O)C(N)C(=[OH+])OCF: O; 814

**COC(=O)C(O)C(=O)OCC(C)(C)C**

COC(=O)C(O)C(=[OH+])OCC(C)(C)C: O; 862
COC(=[OH+])C(O)C(=O)OCC(C)(C)C: O; 859
COC(=O)C([OH2+])C(=O)OCC(C)(C)C: O; 834